A relaxed molecule: calculated positions (Å); atoms in the order of the SMILES, hydrogens last

F1: at (-0.177, 1.357, -1.094)
C2: at (0.588, 0.276, -0.973)
F3: at (1.699, 0.658, -0.336)
F4: at (0.919, -0.152, -2.173)
O5: at (-0.034, -0.736, -0.331)
C6: at (-0.489, -0.450, 0.969)
Cl7: at (-2.165, 0.128, 0.977)
H8: at (0.125, 0.303, 1.450)
H9: at (-0.468, -1.385, 1.511)

Bonds of each atom but hydrogen, with their lengths:
F1: C2 1.330
C2: F1 1.330, F3 1.336, F4 1.316, O5 1.350
F3: C2 1.336
F4: C2 1.316
O5: C2 1.350, C6 1.407
C6: O5 1.407, Cl7 1.773, H8 1.084, H9 1.081
Cl7: C6 1.773

SMILES: FC(F)(F)OCCl